Conformers, computed (gas phase, atoms numbered as in the SMILES, hydrogens last, ±0.004 eV):

**CC(=O)O[C@H]1CCC[C@@H](C(C)(C)C)C1**

{"conformer": "1", "shape": "C1-C2-O4-C5 179°; C2-O4-C5-C6 156°; C8-C9-C10-C11 -175°; O4 on C5 equatorial; C10 on C9 equatorial", "energy_above_the_lowest_ev": 0.000}
{"conformer": "2", "shape": "C1-C2-O4-C5 -179°; C2-O4-C5-C6 81°; C8-C9-C10-C11 -58°; O4 on C5 equatorial; C10 on C9 equatorial", "energy_above_the_lowest_ev": 0.004}
{"conformer": "3", "shape": "C1-C2-O4-C5 180°; C2-O4-C5-C6 -64°; C8-C9-C10-C11 62°; O4 on C5 equatorial; C10 on C9 equatorial", "energy_above_the_lowest_ev": 0.117}
{"conformer": "4", "shape": "C1-C2-O4-C5 179°; C2-O4-C5-C6 161°; C8-C9-C10-C11 72°", "energy_above_the_lowest_ev": 0.225}
{"conformer": "5", "shape": "C1-C2-O4-C5 -180°; C2-O4-C5-C6 80°; C8-C9-C10-C11 -167°", "energy_above_the_lowest_ev": 0.225}

**CC(=O)O[C@H]1CCC[C@H](C(N)=O)C1**

{"conformer": "1", "shape": "C1-C2-O4-C5 -180°; C2-O4-C5-C6 81°; C8-C9-C10-N11 111°; C9-C10-N11-H25 -176°; O4 on C5 axial; C10 on C9 equatorial", "energy_above_the_lowest_ev": 0.000}
{"conformer": "2", "shape": "C1-C2-O4-C5 -178°; C2-O4-C5-C6 157°; C8-C9-C10-N11 123°; C9-C10-N11-H25 176°; O4 on C5 axial; C10 on C9 equatorial", "energy_above_the_lowest_ev": 0.009}
{"conformer": "3", "shape": "C1-C2-O4-C5 180°; C2-O4-C5-C6 82°; C8-C9-C10-N11 -4°; C9-C10-N11-H25 7°; O4 on C5 axial; C10 on C9 equatorial", "energy_above_the_lowest_ev": 0.053}
{"conformer": "4", "shape": "C1-C2-O4-C5 180°; C2-O4-C5-C6 80°; C8-C9-C10-N11 60°; C9-C10-N11-H25 12°; O4 on C5 equatorial; C10 on C9 axial", "energy_above_the_lowest_ev": 0.058}

**CC(=O)O[C@H]1CCC[C@@H](C(N)=O)C1**

{"conformer": "1", "shape": "C1-C2-O4-C5 179°; C2-O4-C5-C6 158°; C8-C9-C10-N11 -132°; C9-C10-N11-H25 -9°; O4 on C5 equatorial; C10 on C9 equatorial", "energy_above_the_lowest_ev": 0.000}
{"conformer": "2", "shape": "C1-C2-O4-C5 179°; C2-O4-C5-C6 158°; C8-C9-C10-N11 -139°; C9-C10-N11-H25 -172°; O4 on C5 equatorial; C10 on C9 equatorial", "energy_above_the_lowest_ev": 0.000}
{"conformer": "3", "shape": "C1-C2-O4-C5 -179°; C2-O4-C5-C6 82°; C8-C9-C10-N11 -116°; C9-C10-N11-H25 -3°; O4 on C5 equatorial; C10 on C9 equatorial", "energy_above_the_lowest_ev": 0.014}
{"conformer": "4", "shape": "C1-C2-O4-C5 -179°; C2-O4-C5-C6 82°; C8-C9-C10-N11 63°; C9-C10-N11-H25 -178°; O4 on C5 equatorial; C10 on C9 equatorial", "energy_above_the_lowest_ev": 0.081}

**CC(=O)O[C@H]1CCC[C@@H](Cc2ccccc2)C1**

{"conformer": "1", "shape": "C1-C2-O4-C5 179°; C2-O4-C5-C6 157°; C8-C9-C10-C11 -63°; C9-C10-C11-C12 104°; O4 on C5 equatorial; C10 on C9 equatorial", "energy_above_the_lowest_ev": 0.000}
{"conformer": "2", "shape": "C1-C2-O4-C5 -178°; C2-O4-C5-C6 81°; C8-C9-C10-C11 -173°; C9-C10-C11-C12 73°; O4 on C5 equatorial; C10 on C9 equatorial", "energy_above_the_lowest_ev": 0.002}
{"conformer": "3", "shape": "C1-C2-O4-C5 -180°; C2-O4-C5-C6 82°; C8-C9-C10-C11 -63°; C9-C10-C11-C12 -75°; O4 on C5 equatorial; C10 on C9 equatorial", "energy_above_the_lowest_ev": 0.005}
{"conformer": "4", "shape": "C1-C2-O4-C5 178°; C2-O4-C5-C6 155°; C8-C9-C10-C11 -177°; C9-C10-C11-C12 73°; O4 on C5 equatorial; C10 on C9 equatorial", "energy_above_the_lowest_ev": 0.012}
{"conformer": "5", "shape": "C1-C2-O4-C5 180°; C2-O4-C5-C6 82°; C8-C9-C10-C11 -173°; C9-C10-C11-C12 -104°; O4 on C5 equatorial; C10 on C9 equatorial", "energy_above_the_lowest_ev": 0.013}

**CC(=O)O[C@H]1CCC[C@H](Cl)C1**

{"conformer": "1", "shape": "C1-C2-O4-C5 180°; C2-O4-C5-C6 82°; O4 on C5 axial; Cl10 on C9 equatorial", "energy_above_the_lowest_ev": 0.000}
{"conformer": "2", "shape": "C1-C2-O4-C5 -179°; C2-O4-C5-C6 81°; O4 on C5 equatorial; Cl10 on C9 axial", "energy_above_the_lowest_ev": 0.017}
{"conformer": "3", "shape": "C1-C2-O4-C5 179°; C2-O4-C5-C6 -64°; O4 on C5 equatorial; Cl10 on C9 axial", "energy_above_the_lowest_ev": 0.107}
{"conformer": "4", "shape": "C1-C2-O4-C5 -180°; C2-O4-C5-C6 78°", "energy_above_the_lowest_ev": 0.272}
{"conformer": "5", "shape": "C1-C2-O4-C5 -179°; C2-O4-C5-C6 82°", "energy_above_the_lowest_ev": 0.290}

**CC(=O)O[C@H]1CCC[C@@H](Cl)C1**

{"conformer": "1", "shape": "C1-C2-O4-C5 -179°; C2-O4-C5-C6 82°; O4 on C5 equatorial; Cl10 on C9 equatorial", "energy_above_the_lowest_ev": 0.000}
{"conformer": "2", "shape": "C1-C2-O4-C5 179°; C2-O4-C5-C6 156°; O4 on C5 equatorial; Cl10 on C9 equatorial", "energy_above_the_lowest_ev": 0.002}
{"conformer": "3", "shape": "C1-C2-O4-C5 176°; C2-O4-C5-C6 164°; O4 on C5 axial; Cl10 on C9 axial", "energy_above_the_lowest_ev": 0.062}
{"conformer": "4", "shape": "C1-C2-O4-C5 180°; C2-O4-C5-C6 82°; O4 on C5 axial; Cl10 on C9 axial", "energy_above_the_lowest_ev": 0.107}
{"conformer": "5", "shape": "C1-C2-O4-C5 180°; C2-O4-C5-C6 -64°; O4 on C5 equatorial; Cl10 on C9 equatorial", "energy_above_the_lowest_ev": 0.119}